**Calculated bond strengths (isolated molecules, 298.15 K, some bonds left out, ±2 kJ/mol)**

O=C(O)c1ccc2nc(CO)[nH]c2c1:

bond: radicals formed | bond dissociation enthalpy (kJ/mol)
C-O: O=[C]c1ccc2nc(CO)[nH]c2c1 + hydroxyl radical, [OH] | 457
C-C: O=[C]O + OCc1nc2cc[c]cc2[nH]1 | 454
C-C: O=C(O)c1ccc2n[c][nH]c2c1 + [CH2]O | 444
C-O: [CH2]c1nc2ccc(C(=O)O)cc2[nH]1 + hydroxyl radical, [OH] | 345
O-H: [O]C(=O)c1ccc2nc(CO)[nH]c2c1 + hydrogen atom, [H] | 456
C-H: O=C(O)c1[c]cc2nc(CO)[nH]c2c1 + hydrogen atom, [H] | 477
C-H: O=C(O)c1c[c]c2nc(CO)[nH]c2c1 + hydrogen atom, [H] | 480
C-H: O=C(O)c1ccc2nc([CH]O)[nH]c2c1 + hydrogen atom, [H] | 351
O-H: [O]Cc1nc2ccc(C(=O)O)cc2[nH]1 + hydrogen atom, [H] | 440
N-H: O=C(O)c1ccc2c(c1)[N]C(CO)=N2 + hydrogen atom, [H] | 419
C-H: O=C(O)c1[c]c2[nH]c(CO)nc2cc1 + hydrogen atom, [H] | 480

NCC(=O)C(=O)CC1CCC1:

C-N: amino radical, [NH2] + [CH2]C(=O)C(=O)CC1CCC1 | 329
C-C: [CH2]N + O=[C]C(=O)CC1CCC1 | 321
C-C: NC[C]=O + O=[C]CC1CCC1 | 304
C-C: NCC(=O)[C]=O + [CH2]C1CCC1 | 348
C-C: [CH2]C(=O)C(=O)CN + [CH]1CCC1 | 350
N-H: [NH]CC(=O)C(=O)CC1CCC1 + hydrogen atom, [H] | 421
C-H: N[CH]C(=O)C(=O)CC1CCC1 + hydrogen atom, [H] | 299
C-H: NCC(=O)C(=O)[CH]C1CCC1 + hydrogen atom, [H] | 373
C-H: NCC(=O)C(=O)C[C]1CCC1 + hydrogen atom, [H] | 408
C-H: NCC(=O)C(=O)CC1[CH]CC1 + hydrogen atom, [H] | 420
C-H: NCC(=O)C(=O)CC1C[CH]C1 + hydrogen atom, [H] | 419

O=C=CC=CCCl:

C-C: [CH]=C=O + [CH]=CCCl | 452
C-C: [CH]=CC=C=O + [CH2]Cl | 421
C-Cl: [CH2]C=CC=C=O + chlorine atom, [Cl] | 276
C-H: O=C=[C]C=CCCl + hydrogen atom, [H] | 403
C-H: O=C=C[C]=CCCl + hydrogen atom, [H] | 447
C-H: O=C=CC=[C]CCl + hydrogen atom, [H] | 460
C-H: O=C=CC=C[CH]Cl + hydrogen atom, [H] | 337

CC(O)(C#N)c1ccc(N)cc1:

C-C: methyl radical, [CH3] + N#C[C](O)c1ccc(N)cc1 | 288
C-O: C[C](C#N)c1ccc(N)cc1 + hydroxyl radical, [OH] | 311
C-C: C[C](O)c1ccc(N)cc1 + [C]#N | 430
C-C: C[C](O)C#N + Nc1cc[c]cc1 | 379
C-N: CC(O)(C#N)c1cc[c]cc1 + amino radical, [NH2] | 440
C-H: [CH2]C(O)(C#N)c1ccc(N)cc1 + hydrogen atom, [H] | 436
O-H: CC([O])(C#N)c1ccc(N)cc1 + hydrogen atom, [H] | 449
C-H: CC(O)(C#N)c1[c]cc(N)cc1 + hydrogen atom, [H] | 473
C-H: CC(O)(C#N)c1c[c]c(N)cc1 + hydrogen atom, [H] | 474
N-H: CC(O)(C#N)c1ccc([NH])cc1 + hydrogen atom, [H] | 385

O=C(O)CC(=S)COc1ccccc1:

C-O: O=[C]CC(=S)COc1ccccc1 + hydroxyl radical, [OH] | 453
C-C: O=[C]O + [CH2]C(=S)COc1ccccc1 | 307
C-C: [CH2]C(=O)O + S=[C]COc1ccccc1 | 341
C-C: O=C(O)C[C]=S + [CH2]Oc1ccccc1 | 354
C-O: [CH2]C(=S)CC(=O)O + phenoxy radical, [O]c1ccccc1 | 207
C-O: [O]CC(=S)CC(=O)O + phenyl radical, [c]1ccccc1 | 424
O-H: [O]C(=O)CC(=S)COc1ccccc1 + hydrogen atom, [H] | 463
C-H: O=C(O)[CH]C(=S)COc1ccccc1 + hydrogen atom, [H] | 357
C-H: O=C(O)CC(=S)[CH]Oc1ccccc1 + hydrogen atom, [H] | 314
C-H: O=C(O)CC(=S)COc1[c]cccc1 + hydrogen atom, [H] | 475
C-H: O=C(O)CC(=S)COc1c[c]ccc1 + hydrogen atom, [H] | 472
C-H: O=C(O)CC(=S)COc1cc[c]cc1 + hydrogen atom, [H] | 476

CC(C)(C)N1CC(N)CC1=O:

C-C: methyl radical, [CH3] + C[C](C)N1CC(N)CC1=O | 349
C-N: tert-butyl radical, C[C](C)C + NC1C[N]C(=O)C1 | 381
C-N: CC(C)(C)N1C[CH]CC1=O + amino radical, [NH2] | 356
C-H: [CH2]C(C)(C)N1CC(N)CC1=O + hydrogen atom, [H] | 431
C-H: CC(C)(C)N1[CH]C(N)CC1=O + hydrogen atom, [H] | 385
C-H: CC(C)(C)N1C[C](N)CC1=O + hydrogen atom, [H] | 383
N-H: CC(C)(C)N1CC([NH])CC1=O + hydrogen atom, [H] | 420
C-H: CC(C)(C)N1CC(N)[CH]C1=O + hydrogen atom, [H] | 400

O=Cc1nonc1Oc1nnno1:

C-C: formyl radical, [CH]=O + [c]1nonc1Oc1nnno1 | 431
C-O: O=Cc1[c]non1 + [O]c1nnno1 | 363
C-H: O=[C]c1nonc1Oc1nnno1 + hydrogen atom, [H] | 394

CC(C)CNC(=O)OCCc1ccccc1:

C-C: isopropyl radical, C[CH]C + [CH2]NC(=O)OCCc1ccccc1 | 346
C-N: [CH2]C(C)C + [NH]C(=O)OCCc1ccccc1 | 406
C-N: CC(C)C[NH] + O=[C]OCCc1ccccc1 | 427
C-O: CC(C)CN[C]=O + [O]CCc1ccccc1 | 418
C-O: CC(C)CNC([O])=O + [CH2]Cc1ccccc1 | 378
C-C: [CH2]OC(=O)NCC(C)C + benzyl radical, [CH2]c1ccccc1 | 326
C-C: [CH2]COC(=O)NCC(C)C + phenyl radical, [c]1ccccc1 | 436
C-H: [CH2]C(C)CNC(=O)OCCc1ccccc1 + hydrogen atom, [H] | 426
C-H: C[C](C)CNC(=O)OCCc1ccccc1 + hydrogen atom, [H] | 408
C-H: CC(C)[CH]NC(=O)OCCc1ccccc1 + hydrogen atom, [H] | 396
N-H: CC(C)C[N]C(=O)OCCc1ccccc1 + hydrogen atom, [H] | 450
C-H: CC(C)CNC(=O)O[CH]Cc1ccccc1 + hydrogen atom, [H] | 410
C-H: CC(C)CNC(=O)OC[CH]c1ccccc1 + hydrogen atom, [H] | 375
C-H: CC(C)CNC(=O)OCCc1[c]cccc1 + hydrogen atom, [H] | 471
C-H: CC(C)CNC(=O)OCCc1c[c]ccc1 + hydrogen atom, [H] | 471
C-H: CC(C)CNC(=O)OCCc1cc[c]cc1 + hydrogen atom, [H] | 472